# Calculated proton affinities (isolated molecules, 298.15 K, ±0.02 eV)

## SC1CCCCN1

ion formed	atom	proton affinity (eV)
SC1CCCC[NH2+]1	N	9.726

## C=COC(C=C)C1CCC1

ion formed	atom	proton affinity (eV)
C=C[OH+]C(C=C)C1CCC1	O	8.425

## C=C(COC=CNC(C)=O)S(C)=O

ion formed	atom	proton affinity (eV)
C=C(COC=CNC(C)=[OH+])S(C)=O	O	9.937
C=C(COC=CNC(C)=O)S(C)=[OH+]	O	9.822

## CC(=O)NCC(C)CC(C)C

ion formed	atom	proton affinity (eV)
CC(=[OH+])NCC(C)CC(C)C	O	9.408